Computed positions (pm), relaxed molecules. Atoms in the order of the SMILES, hydrogens last

**OB(O)[C@H]1C=C1Oc1ccccc1**

atom	x (pm)	y (pm)	z (pm)
O1	-310.1	54.4	136.5
B2	-233.4	127.8	51.4
O3	-194.9	253.4	89.0
C4	-191.8	66.9	-86.3
C5	-155.6	163.7	-203.9
C6	-59.1	101.1	-146.5
O7	72.7	83.0	-136.4
C8	117.7	-18.3	-52.8
C9	235.0	7.6	16.8
C10	288.3	-91.5	98.2
C11	224.6	-214.6	110.0
C12	107.6	-238.7	39.2
C13	53.4	-140.8	-43.6
H14	-329.2	102.4	217.4
H15	-143.0	296.4	20.7
H16	-234.7	-29.5	-113.1
H17	-197.4	230.2	-276.7
H18	282.3	104.1	6.3
H19	379.6	-72.1	152.7
H20	266.2	-291.3	173.8
H21	58.0	-334.4	47.2
H22	-36.6	-159.8	-100.1

Double bond: C5=C6
Aromatic bonds: C8:C9, C8:C13, C9:C10, C10:C11, C11:C12, C12:C13

Angles: O1–B2–O3 119°, O1–B2–C4 119°, O3–B2–C4 122°, B2–C4–C5 119°, B2–C4–C6 120°, C5–C4–C6 50°, C4–C5–C6 62°, C4–C6–C5 68°, C4–C6–O7 145°, C5–C6–O7 147°, C6–O7–C8 118°, O7–C8–C9 116°, O7–C8–C13 122°, C9–C8–C13 122°, C8–C9–C10 119°, C9–C10–C11 120°, C10–C11–C12 120°, C11–C12–C13 121°, C8–C13–C12 119°

**O[C@@H]1C=C[C@H](C2CC2)C=C1**

atom	x (pm)	y (pm)	z (pm)
O1	340.6	-112.0	-16.9
C2	225.8	-92.3	-100.2
C3	187.3	52.4	-103.5
C4	65.1	97.1	-74.5
C5	-49.6	8.4	-36.4
C6	-113.1	54.7	93.1
C7	-212.9	166.6	89.8
C8	-258.2	25.7	117.8
C9	-9.1	-135.6	-27.4
C10	113.0	-180.5	-56.2
H11	315.6	-85.1	71.9
H12	260.4	-123.4	-199.0
H13	266.5	121.7	-129.1
H14	44.7	203.4	-76.8
H15	-127.2	17.7	-113.7
H16	-47.4	50.7	179.1
H17	-237.2	208.5	-6.8
H18	-213.6	237.1	171.5
H19	-289.3	1.4	218.2
H20	-312.3	-25.7	39.6
H21	-85.5	-204.9	5.8
H22	136.6	-285.8	-46.3

Double bonds: C3=C4, C9=C10

Angles: O1–C2–C3 111°, O1–C2–C10 111°, C3–C2–C10 112°, C2–C3–C4 124°, C3–C4–C5 124°, C4–C5–C6 111°, C4–C5–C9 112°, C6–C5–C9 111°, C5–C6–C7 119°, C5–C6–C8 119°, C7–C6–C8 60°, C6–C7–C8 60°, C6–C8–C7 60°, C5–C9–C10 124°, C2–C10–C9 124°

C5 [C@H]: H15, C6, C9 anticlockwise seen from C4

**O=S(=O)(OCF)c1ccccc1**

atom	x (pm)	y (pm)	z (pm)
O1	-15.9	251.1	142.5
S2	-84.8	137.6	93.2
O3	-217.0	146.0	41.1
O4	-87.7	36.4	218.3
C5	-190.0	-59.5	224.3
F6	-160.0	-164.5	142.1
C7	17.7	54.2	-21.8
C8	155.6	68.7	-10.9
C9	237.2	2.0	-101.3
C10	180.7	-77.3	-200.7
C11	42.5	-90.2	-210.7
C12	-40.3	-24.2	-120.8
H13	-191.0	-94.8	326.8
H14	-284.5	-16.8	192.4
H15	197.1	131.9	66.2
H16	344.5	12.3	-94.4
H17	244.6	-128.9	-270.9
H18	-0.8	-151.3	-288.6
H19	-147.7	-32.5	-127.0

Double bonds: O1=S2, S2=O3
Aromatic bonds: C7:C8, C7:C12, C8:C9, C9:C10, C10:C11, C11:C12

Angles: O1–S2–O3 122°, O1–S2–O4 104°, O1–S2–C7 109°, O3–S2–O4 108°, O3–S2–C7 109°, O4–S2–C7 103°, S2–O4–C5 118°, O4–C5–F6 110°, S2–C7–C8 119°, S2–C7–C12 119°, C8–C7–C12 122°, C7–C8–C9 119°, C8–C9–C10 120°, C9–C10–C11 120°, C10–C11–C12 120°, C7–C12–C11 119°

**N#Cc1ccc(C#CC[SiH3])cc1**

atom	x (pm)	y (pm)	z (pm)
N1	-288.6	334.5	-406.0
C2	-233.5	275.2	-323.3
C3	-165.2	201.8	-220.6
C4	-143.7	260.7	-95.8
C5	-77.6	189.9	3.1
C6	-32.2	59.7	-21.1
C7	36.2	-13.1	81.2
C8	93.8	-72.8	169.1
C9	163.5	-151.2	269.9
Si10	206.9	-321.9	203.1
C11	-54.4	1.7	-146.5
C12	-120.4	72.0	-245.9
H13	-178.9	361.1	-77.2
H14	-60.6	234.5	100.0
H15	101.4	-161.9	359.1
H16	255.2	-100.5	300.6
H17	83.3	-392.6	165.0
H18	277.5	-398.5	307.7
H19	293.9	-307.3	85.2
H20	-19.2	-98.7	-165.1
H21	-137.5	27.4	-342.6

Triple bonds: N1#C2, C7#C8
Aromatic bonds: C3:C4, C3:C12, C4:C5, C5:C6, C6:C11, C11:C12

Angles: N1–C2–C3 180°, C2–C3–C4 120°, C2–C3–C12 120°, C4–C3–C12 120°, C3–C4–C5 120°, C4–C5–C6 120°, C5–C6–C7 120°, C5–C6–C11 119°, C7–C6–C11 120°, C6–C7–C8 179°, C7–C8–C9 177°, C8–C9–Si10 111°, C6–C11–C12 121°, C3–C12–C11 120°